## Conformers (calculated, gas phase, atoms numbered as in the SMILES, hydrogens last, from a machine-learned potential, ±0.1 kcal/mol)

### C[C@H]1C[C@@]23OCS[C@H]2CCC[C@]3(S)C[C@H]1C#N

conformer: shape, relative energy (kcal/mol)
1: C11-C12-S13-H33 -58°, 0.00
2: C11-C12-S13-H33 59°, 2.02

### NC(=O)CSCc1ccc(Cl)cc1

1: H14-N1-C2-O3 -167°; N1-C2-C4-S5 -45°; C2-C4-S5-C6 -62°; C4-S5-C6-C7 -65°; S5-C6-C7-C8 -80°, 0.00
2: H14-N1-C2-O3 -164°; N1-C2-C4-S5 -32°; C2-C4-S5-C6 -76°; C4-S5-C6-C7 69°; S5-C6-C7-C8 -101°, 0.30
3: H14-N1-C2-O3 1°; N1-C2-C4-S5 -31°; C2-C4-S5-C6 -68°; C4-S5-C6-C7 -180°; S5-C6-C7-C8 -96°, 1.87
4: H14-N1-C2-O3 -171°; N1-C2-C4-S5 -179°; C2-C4-S5-C6 59°; C4-S5-C6-C7 45°; S5-C6-C7-C8 -110°, 2.56
5: H14-N1-C2-O3 -5°; N1-C2-C4-S5 -38°; C2-C4-S5-C6 166°; C4-S5-C6-C7 59°; S5-C6-C7-C8 63°, 3.42

### CCO[C@H]1C[C@H](N)[C@@H](C(N)=O)[C@@H]2[C@H]3CCS[C@H]3[C@H]21

1: C1-C2-O3-C4 170°; C2-O3-C4-C5 143°; C5-C6-N7-H28 63°; C6-C8-C9-N10 -47°; C8-C9-N10-H31 175°; O3 on C4 axial; N7 on C6 equatorial; C9 on C8 equatorial; C13 on C12 equatorial; C17 on C18 equatorial; hydrogen bond N10-H···N7 1.98 Å, 0.00
2: C1-C2-O3-C4 179°; C2-O3-C4-C5 88°; C5-C6-N7-H28 61°; C6-C8-C9-N10 -47°; C8-C9-N10-H31 14°; O3 on C4 axial; N7 on C6 equatorial; C9 on C8 equatorial; C13 on C12 equatorial; C17 on C18 equatorial; hydrogen bond N10-H···N7 1.99 Å, 1.44
3: C1-C2-O3-C4 171°; C2-O3-C4-C5 145°; C5-C6-N7-H28 38°; C6-C8-C9-N10 -82°; C8-C9-N10-H31 173°; O3 on C4 axial; N7 on C6 equatorial; C9 on C8 equatorial; C13 on C12 equatorial; C17 on C18 equatorial, 1.52
4: C1-C2-O3-C4 170°; C2-O3-C4-C5 148°; C5-C6-N7-H28 61°; C6-C8-C9-N10 -37°; C8-C9-N10-H31 5°; O3 on C4 axial; N7 on C6 equatorial; C9 on C8 equatorial; C13 on C12 equatorial; C17 on C18 equatorial; hydrogen bond N10-H···N7 1.98 Å, 2.58
5: C1-C2-O3-C4 82°; C2-O3-C4-C5 97°; C5-C6-N7-H28 153°; C6-C8-C9-N10 -82°; C8-C9-N10-H31 13°; O3 on C4 axial; N7 on C6 equatorial; C9 on C8 equatorial; C13 on C12 equatorial; C17 on C18 equatorial, 3.81

### CCO[C@H]1C[C@@H](N)[C@H](C(N)=O)[C@H]2[C@H]3CCS[C@H]3[C@H]21

1: C1-C2-O3-C4 -178°; C2-O3-C4-C5 168°; C5-C6-N7-H28 -58°; C6-C8-C9-N10 20°; C8-C9-N10-H31 175°; hydrogen bond N10-H···N7 1.94 Å, 0.00
2: C1-C2-O3-C4 174°; C2-O3-C4-C5 68°; C5-C6-N7-H28 -59°; C6-C8-C9-N10 20°; C8-C9-N10-H31 174°; hydrogen bond N10-H···N7 1.95 Å, 0.76
3: C1-C2-O3-C4 175°; C2-O3-C4-C5 67°; C5-C6-N7-H28 -164°; C6-C8-C9-N10 90°; C8-C9-N10-H31 -169°, 1.16
4: C1-C2-O3-C4 -67°; C2-O3-C4-C5 175°; C5-C6-N7-H28 -59°; C6-C8-C9-N10 22°; C8-C9-N10-H31 9°; hydrogen bond N10-H···N7 1.94 Å, 1.45
5: C1-C2-O3-C4 178°; C2-O3-C4-C5 84°; C5-C6-N7-H28 -60°; C6-C8-C9-N10 60°; C8-C9-N10-H31 -171°; hydrogen bond N10-H···N7 2.14 Å, 1.56

### Cc1ccc(/C=C\[C@H]2C[C@H]2[Si](C)(C)C)cc1

1: C4-C5-C6-C7 -152°; C6-C7-C8-C9 176°; C9-C10-Si11-C12 141°, 0.00
2: C4-C5-C6-C7 -150°; C6-C7-C8-C9 174°; C9-C10-Si11-C12 20°, 0.01
3: C4-C5-C6-C7 -154°; C6-C7-C8-C9 177°; C9-C10-Si11-C12 -102°, 0.01
4: C4-C5-C6-C7 -149°; C6-C7-C8-C9 173°; C9-C10-Si11-C12 144°, 0.04

### Cc1ccc(/C=C\[C@H]2C[C@@H]2[Si](C)(C)C)cc1

1: C4-C5-C6-C7 39°; C6-C7-C8-C9 161°; C9-C10-Si11-C12 74°, 0.00
2: C4-C5-C6-C7 39°; C6-C7-C8-C9 161°; C9-C10-Si11-C12 -166°, 0.02
3: C4-C5-C6-C7 -50°; C6-C7-C8-C9 -150°; C9-C10-Si11-C12 -50°, 2.10
4: C4-C5-C6-C7 -48°; C6-C7-C8-C9 -150°; C9-C10-Si11-C12 -50°, 2.16